A relaxed molecule, computed positions (Å). Atoms in the order of the SMILES, hydrogens last

{"atoms": ["O", "C", "C", "C", "C", "O", "C", "F", "F", "F", "H", "H", "H", "H", "H", "H", "H", "H", "H"],
 "positions": [[0.76, -2.251, -0.161], [-0.494, -1.743, -0.625], [-0.355, -0.271, -0.953], [-0.315, 0.682, 0.247], [0.956, 0.59, 1.101], [0.938, -0.526, 1.961], [-0.5, 2.1, -0.243], [-1.636, 2.248, -0.94], [-0.555, 2.976, 0.768], [0.503, 2.489, -1.045], [0.689, -3.203, -0.068], [-0.785, -2.279, -1.53], [-1.268, -1.896, 0.132], [-1.21, -0.006, -1.576], [0.54, -0.134, -1.562], [-1.166, 0.486, 0.904], [1.027, 1.467, 1.739], [1.833, 0.574, 0.447], [1.037, -1.307, 1.402]]}

Bonds of each atom but hydrogen, with their lengths:
O1: C2 1.430, H11 0.959
C2: O1 1.430, C3 1.514, H12 1.091, H13 1.093
C3: C2 1.514, C4 1.533, H14 1.091, H15 1.091
C4: C3 1.533, C5 1.534, C7 1.512, H16 1.093
C5: C4 1.534, O6 1.409, H17 1.087, H18 1.094
O6: C5 1.409, H19 0.966
C7: C4 1.512, F8 1.341, F9 1.339, F10 1.342
F8: C7 1.341
F9: C7 1.339
F10: C7 1.342

C4 [C@@H]: H16, C5, C7 clockwise seen from C3

SMILES: OCC[C@@H](CO)C(F)(F)F